# Calculated effects of one substituent (gas phase, 298.15 K, machine-learned potential, ±2 kJ/mol)

## Bond dissociation enthalpy

| substituent | molecule | product | bond dissociation enthalpy (kJ/mol) |
| --- | --- | --- | --- |
| 4-pyridyl | O=[N+]([O-])CC(CO)c1ccncc1 | O=[N+]([O-])C[CH]c1ccncc1 + [CH2]O | 319.0 |
| amino | NC(CO)C[N+](=O)[O-] | N[CH]C[N+](=O)[O-] + [CH2]O | 329.2 |
| acetoxy | CC(=O)OC(CO)C[N+](=O)[O-] | CC(=O)O[CH]C[N+](=O)[O-] + [CH2]O | 359.1 |
| chloromethyl | O=[N+]([O-])CC(CO)CCl | O=[N+]([O-])C[CH]CCl + [CH2]O | 360.6 |
| difluoromethyl | O=[N+]([O-])CC(CO)C(F)F | O=[N+]([O-])C[CH]C(F)F + [CH2]O | 369.3 |
| H | O=[N+]([O-])CCCO | [CH2]C[N+](=O)[O-] + [CH2]O | 370.8 |

## Deprotonation enthalpy

| substituent | molecule | product | deprotonation enthalpy (kJ/mol) |
| --- | --- | --- | --- |
| nitro | CSc1cccc(S(=O)(=O)NC[N+](=O)[O-])c1 | CSc1cccc(S(=O)(=O)N[CH-][N+](=O)[O-])c1 | 1399.3 |
| formyl | CSc1cccc(S(=O)(=O)NCC=O)c1 | CSc1cccc(S(=O)(=O)N[CH-]C=O)c1 | 1404.4 |
| acetyl | CSc1cccc(S(=O)(=O)NCC(C)=O)c1 | CSc1cccc(S(=O)(=O)N[CH-]C(C)=O)c1 | 1435.9 |
| carboxy | CSc1cccc(S(=O)(=O)NCC(=O)O)c1 | CSc1cccc(S(=O)(=O)N[CH-]C(=O)O)c1 | 1442.9 |
| methoxycarbonyl | COC(=O)CNS(=O)(=O)c1cccc(SC)c1 | COC(=O)[CH-]NS(=O)(=O)c1cccc(SC)c1 | 1453.6 |
| cyano | CSc1cccc(S(=O)(=O)NCC#N)c1 | CSc1cccc(S(=O)(=O)N[CH-]C#N)c1 | 1456.9 |
| methylsulfonyl | CSc1cccc(S(=O)(=O)NCS(C)(=O)=O)c1 | CSc1cccc(S(=O)(=O)N[CH-]S(C)(=O)=O)c1 | 1463.8 |
| carbamoyl | CSc1cccc(S(=O)(=O)NCC(N)=O)c1 | CSc1cccc(S(=O)(=O)N[CH-]C(N)=O)c1 | 1473.2 |

## Hydration of the carbonyl group with O

| substituent | molecule | product | reaction enthalpy (kJ/mol) |
| --- | --- | --- | --- |
| methoxy | COC(O)CC=O | COC(O)CC(O)O | -45.0 |
| fluoro | O=CCC(O)F | OC(O)CC(O)F | -41.3 |
| trifluoromethoxy | O=CCC(O)OC(F)(F)F | OC(O)CC(O)OC(F)(F)F | -40.9 |
| methoxycarbonyl | COC(=O)C(O)CC=O | COC(=O)C(O)CC(O)O | -40.2 |
| bromo | O=CCC(O)Br | OC(O)CC(O)Br | -38.6 |
| chloro | O=CCC(O)Cl | OC(O)CC(O)Cl | -38.5 |
| carbamoyl | NC(=O)C(O)CC=O | NC(=O)C(O)CC(O)O | -38.5 |
| ethynyl | C#CC(O)CC=O | C#CC(O)CC(O)O | -36.6 |
| 2-thienyl | O=CCC(O)c1cccs1 | OC(O)CC(O)c1cccs1 | -36.6 |
| benzyl | O=CCC(O)Cc1ccccc1 | OC(O)CC(O)Cc1ccccc1 | -35.8 |
| isopropenyl | C=C(C)C(O)CC=O | C=C(C)C(O)CC(O)O | -35.1 |
| amino | NC(O)CC=O | NC(O)CC(O)O | -34.4 |
| 4-pyridyl | O=CCC(O)c1ccncc1 | OC(O)CC(O)c1ccncc1 | -33.2 |
| 2-furyl | O=CCC(O)c1ccco1 | OC(O)CC(O)c1ccco1 | -32.9 |
| fluoromethyl | O=CCC(O)CF | OC(O)CC(O)CF | -32.6 |
| H | O=CCCO | OCCC(O)O | -31.3 |
| phenoxy | O=CCC(O)Oc1ccccc1 | OC(O)CC(O)Oc1ccccc1 | -31.2 |
| cyanomethyl | N#CCC(O)CC=O | N#CCC(O)CC(O)O | -30.6 |
| trimethylsilyl | C[Si](C)(C)C(O)CC=O | C[Si](C)(C)C(O)CC(O)O | -28.2 |
| dihydroxyboryl | O=CCC(O)B(O)O | OB(O)C(O)CC(O)O | -10.8 |